A relaxed molecule: calculated positions (Å); atoms in no particular order

23
C5H11BO6
H 2.467 2.268 0.430
C 2.450 1.430 1.123
B 0.549 -0.733 -1.455
H -3.081 -0.858 0.518
O -3.084 -0.245 -0.222
H 1.699 0.299 -2.621
C -1.122 0.647 0.796
H -1.763 0.888 -1.241
H -1.654 -2.721 -0.227
O 0.766 0.195 -2.422
H -1.485 -1.408 -1.938
O 1.582 -1.432 -0.914
O 0.235 0.994 0.500
H 1.237 -2.088 -0.300
H -1.663 1.525 1.143
C -0.948 -1.071 -1.045
H 2.824 0.553 0.596
O 0.660 1.092 2.704
H 3.069 1.641 1.987
O -0.907 -2.140 -0.075
H -1.139 -0.110 1.579
C 1.045 1.164 1.567
C -1.734 0.107 -0.483

Bonds of each atom but hydrogen, with their lengths:
C2: H1 1.088, H17 1.089, H19 1.084, C22 1.497
B3: O10 1.358, O12 1.360, C16 1.589
O5: H4 0.961, C23 1.419
C7: O13 1.432, H15 1.088, H21 1.089, C23 1.517
O10: B3 1.358, H6 0.960
O12: B3 1.360, H14 0.962
O13: C7 1.432, C22 1.350
C16: B3 1.589, H11 1.095, O20 1.444, C23 1.524
O18: C22 1.203
O20: H9 0.958, C16 1.444
C22: C2 1.497, O13 1.350, O18 1.203
C23: O5 1.419, C7 1.517, H8 1.089, C16 1.524

Double bond: O18=C22

SMILES: CC(=O)OC[C@H](O)[C@H](O)B(O)O

Atoms in the order of the SMILES: C2, C22, O18, O13, C7, C23, O5, C16, O20, B3, O10, O12